Computed positions (Å), a relaxed molecule. Atoms in the order of the SMILES, hydrogens last

atom  x (Å)   y (Å)   z (Å)
N1    0.845   -2.916  2.333
C2    0.033   -2.645  1.556
C3    -0.956  -2.300  0.535
C4    -0.367  -1.359  -0.509
C5    -0.094  0.024   0.041
O6    -0.557  0.376   1.104
C7    0.793   0.899   -0.813
C8    0.547   2.402   -0.810
N9    0.201   2.947   0.377
O10   0.725   3.046   -1.826
H11   -1.806  -1.829  1.026
H12   -1.299  -3.220  0.065
H13   -1.065  -1.238  -1.341
H14   0.552   -1.764  -0.935
H15   1.814   0.734   -0.452
H16   0.772   0.573   -1.851
H17   -0.115  2.347   1.121
H18   -0.023  3.926   0.383

Bonds of each atom but hydrogen, with their lengths:
N1: C2 1.156
C2: N1 1.156, C3 1.463
C3: C2 1.463, C4 1.524, H11 1.089, H12 1.089
C4: C3 1.524, C5 1.513, H13 1.093, H14 1.091
C5: C4 1.513, O6 1.212, C7 1.511
O6: C5 1.212
C7: C5 1.511, C8 1.523, H15 1.095, H16 1.088
C8: C7 1.523, N9 1.351, O10 1.216
N9: C8 1.351, H17 1.007, H18 1.004
O10: C8 1.216

Double bonds: C5=O6, C8=O10
Triple bond: N1#C2

SMILES: N#CCCC(=O)CC(N)=O